## Computed deprotonation enthalpies (gas phase, 298.15 K, machine-learned potential, ±2 kJ/mol)

### Cc1nnc(C(N)=O)nc1C(N)=O

| ion formed | atom | deprotonation enthalpy (kJ/mol) |
| --- | --- | --- |
| Cc1nnc(C(N)=O)nc1C([NH-])=O | N | 1440.9 |
| Cc1nnc(C([NH-])=O)nc1C(N)=O | N | 1474.7 |

### Cc1nnc(C)[nH]1

| ion formed | atom | deprotonation enthalpy (kJ/mol) |
| --- | --- | --- |
| Cc1nnc(C)[n-]1 | N | 1429.4 |